Calculated conformers (gas phase, atoms numbered as in the SMILES, hydrogens last, ±0.4 kJ/mol)

C[C@H]1CC[C@@H](C(F)(F)F)[C@H](CO)C1:

{"conformer": "1", "shape": "C4-C5-C6-F7 -48°; C5-C10-C11-O12 -55°; C10-C11-O12-H26 87°; C1 on C2 axial; C6 on C5 equatorial; C11 on C10 equatorial", "relative_energy_kj_per_mol": 0.0}
{"conformer": "2", "shape": "C4-C5-C6-F7 -56°; C5-C10-C11-O12 178°; C10-C11-O12-H26 -65°; C1 on C2 equatorial; C6 on C5 axial; C11 on C10 axial", "relative_energy_kj_per_mol": 5.1}
{"conformer": "3", "shape": "C4-C5-C6-F7 -60°; C5-C10-C11-O12 -63°; C10-C11-O12-H26 174°", "relative_energy_kj_per_mol": 16.4}
{"conformer": "4", "shape": "C4-C5-C6-F7 58°; C5-C10-C11-O12 174°; C10-C11-O12-H26 -174°", "relative_energy_kj_per_mol": 16.8}
{"conformer": "5", "shape": "C4-C5-C6-F7 59°; C5-C10-C11-O12 -62°; C10-C11-O12-H26 -75°", "relative_energy_kj_per_mol": 19.9}

O=C1C[C@H](Cc2ccccc2)CN1Cl:

{"conformer": "1", "shape": "C3-C4-C5-C6 -178°; C4-C5-C6-C7 -75°", "relative_energy_kj_per_mol": 0.0}
{"conformer": "2", "shape": "C3-C4-C5-C6 -180°; C4-C5-C6-C7 -73°", "relative_energy_kj_per_mol": 0.5}
{"conformer": "3", "shape": "C3-C4-C5-C6 65°; C4-C5-C6-C7 -102°", "relative_energy_kj_per_mol": 1.1}
{"conformer": "4", "shape": "C3-C4-C5-C6 66°; C4-C5-C6-C7 75°", "relative_energy_kj_per_mol": 1.6}
{"conformer": "5", "shape": "C3-C4-C5-C6 -59°; C4-C5-C6-C7 -91°", "relative_energy_kj_per_mol": 3.3}

CC(=O)O[C@H](CO)OP(=O)(O)O:

{"conformer": "1", "shape": "C1-C2-O4-C5 180°; C2-O4-C5-C6 -169°; O4-C5-C6-O7 -177°; C5-C6-O7-H19 -15°; O4-C5-O8-P9 -137°; hydrogen bond O7-H···O10 1.95 Å; hydrogen bond O11-H···O3 1.82 Å", "relative_energy_kj_per_mol": 0.0}
{"conformer": "2", "shape": "C1-C2-O4-C5 179°; C2-O4-C5-C6 -170°; O4-C5-C6-O7 62°; C5-C6-O7-H19 -69°; O4-C5-O8-P9 -139°; hydrogen bond O11-H···O3 1.77 Å", "relative_energy_kj_per_mol": 6.0}
{"conformer": "3", "shape": "C1-C2-O4-C5 -176°; C2-O4-C5-C6 -163°; O4-C5-C6-O7 -169°; C5-C6-O7-H19 -52°; O4-C5-O8-P9 -164°; hydrogen bond O7-H···O10 2.26 Å; hydrogen bond O12-H···O7 2.15 Å", "relative_energy_kj_per_mol": 6.9}
{"conformer": "4", "shape": "C1-C2-O4-C5 -176°; C2-O4-C5-C6 -89°; O4-C5-C6-O7 -172°; C5-C6-O7-H19 -57°; O4-C5-O8-P9 -162°; hydrogen bond O12-H···O7 2.01 Å", "relative_energy_kj_per_mol": 13.4}
{"conformer": "5", "shape": "C1-C2-O4-C5 173°; C2-O4-C5-C6 -70°; O4-C5-C6-O7 -35°; C5-C6-O7-H19 -71°; O4-C5-O8-P9 57°; hydrogen bond O7-H···O10 1.86 Å", "relative_energy_kj_per_mol": 16.4}